Computed forces (±0.9 kJ/mol/Å), one bond to hydrogen stretched or pressed. Atoms in the order of the SMILES, hydrogens last

molecule	bond	relaxed length (Å)	length (Å)	force on H, away from its neighbour (kJ/mol/Å)	energy above the relaxed shape (kJ/mol)
O=[N+]([O-])c1ccc(C(O)(O)CCCO)cc1	O14–H27	0.962	0.884	497.4	17.5